Vibrations, calculated (isolated molecules, harmonic)

O=CCC(=O)OCC(F)(F)F, C5H5F3O3:

Frequencies (harmonic, cm-1): 27, 45, 66, 111, 124, 147, 219, 246, 318, 363, 450, 535, 541, 565, 626, 671, 740, 839, 876, 916, 974, 982, 1033, 1108, 1195, 1205, 1212, 1284, 1317, 1322, 1351, 1418, 1452, 1464, 1499, 1784, 1823, 2959, 3069, 3091, 3125, 3152
Zero-point energy: 66.1 kcal/mol
Entropy at 298.15 K (vibrations below 60 cm^-1 counted as 60): 438.5 J/(mol K)
Rotational constants (GHz): 2.116, 0.569, 0.526

CCN(c1nnncc1S(=O)(=O)CNN)[C@H]1CCCSC1, C11H20N6O2S2:

Frequencies (harmonic, cm-1): 28, 36, 56, 67, 76, 81, 108, 128, 143, 153, 160, 179, 199, 214, 220, 263, 269, 286, 299, 305, 309, 332, 344, 349, 358, 396, 406, 454, 475, 502, 533, 552, 592, 621, 654, 689, 710, 782, 792, 796, 810, 825, 832, 842, 847, 883, 923, 944, 957, 966, 973, 986, 1014, 1031, 1068, 1069, 1087, 1091, 1106, 1120, 1124, 1138, 1152, 1172, 1186, 1192, 1223, 1233, 1248, 1268, 1283, 1293, 1302, 1320, 1325, 1338, 1350, 1360, 1369, 1383, 1390, 1394, 1413, 1422, 1440, 1470, 1471, 1476, 1489, 1498, 1500, 1503, 1512, 1541, 1546, 1565, 1675, 2997, 3016, 3034, 3037, 3038, 3041, 3065, 3088, 3097, 3101, 3102, 3109, 3110, 3123, 3135, 3137, 3218, 3459, 3469, 3586
Zero-point energy: 209.9 kcal/mol
Entropy at 298.15 K (vibrations below 60 cm^-1 counted as 60): 629.4 J/(mol K)
Rotational constants (GHz): 0.330, 0.216, 0.199

C[C@H]1C[C@H]1S, C4H8S:

Frequencies (harmonic, cm-1): 163, 213, 234, 273, 388, 467, 679, 774, 844, 896, 899, 968, 1054, 1070, 1092, 1124, 1148, 1202, 1236, 1326, 1402, 1435, 1492, 1501, 1509, 2688, 3038, 3106, 3129, 3142, 3154, 3176, 3236
Zero-point energy: 68.7 kcal/mol
Entropy at 298.15 K (vibrations below 60 cm^-1 counted as 60): 322.3 J/(mol K)
Rotational constants (GHz): 6.478, 3.009, 2.386